Bonds broken and formed (computed, gas phase, 298.15 K, bond dissociation enthalpies in kJ/mol, from a machine-learned potential, ±2 kJ/mol)

CC(=O)ON1CC(Cl)CC1=O + S -> CS + O=CON1CC(Cl)CC1=O; broken C-C in CC(=O)ON1CC(Cl)CC1=O 405, S-H in S 380; formed C-S in CS 311, C-H in O=CON1CC(Cl)CC1=O 414; ΔH 785 - 725 = 60 kJ/mol